Geometry (computed, isolated molecules, Å, at the energy minimum):

**CC(=O)[C@H]1C[C@@H]1/C=C\CN, C8H13NO**

23
C8H13NO
H -2.4756 -0.1501 -1.3206
H 1.2224 -2.9019 -0.9211
H 4.0402 -0.9952 -2.1005
H -2.7250 1.4344 2.9028
C -1.5090 0.4517 0.5804
H 2.2363 0.0008 -0.7634
H 0.3354 0.8392 -0.5309
C -1.8005 0.5759 -0.8928
H 2.6243 -1.1310 -2.8875
C -1.6667 1.6773 2.8019
C -0.4518 0.1028 -0.4651
C 1.1248 -1.8301 -0.7963
N 3.1367 -1.4479 -2.0748
H -0.9393 -2.0053 -0.6153
H -1.8723 1.5857 -1.2676
C -0.0992 -1.3176 -0.6313
O -0.8232 2.6957 0.8178
H -1.1068 0.8910 3.3096
H -1.4596 2.6387 3.2603
H 3.0349 -1.3687 -0.0086
C 2.4136 -1.0737 -0.8570
H -1.9496 -0.3778 1.1147
C -1.2900 1.7062 1.3453

Rotational constants (GHz): 2.582, 0.564, 0.539

**CC(=O)[C@H]1C[C@H]1/C=C/Cc1ccccc1, C14H16O**

31
C14H16O
C -2.9075 -0.8888 2.4580
H 3.7841 1.3466 -4.7152
H 1.4488 -0.4867 0.6022
H -2.0763 -0.5424 4.3947
C -0.8907 -1.7348 1.0483
H -3.6842 0.1845 4.1341
H -1.7851 -2.7252 2.8222
H 1.5821 0.2182 -4.6129
H 4.6429 2.5395 -2.7233
C -0.6428 -0.3772 0.5325
C 1.6862 1.4534 -1.4502
C 1.2146 0.7780 -2.5772
H 0.0024 -2.3120 1.2483
H 1.3984 2.0831 0.5611
H 3.3039 2.6076 -0.6507
C 2.9265 2.0826 -1.5191
C 1.9628 0.7414 -3.7469
C 0.8620 1.4916 -0.1844
C -3.0583 -0.6808 3.9415
H -1.9985 -3.5702 0.4660
C -2.0275 -2.0135 2.0461
C -2.0980 -2.5086 0.6297
H -0.0863 1.9991 -0.3738
O -3.4604 -0.1699 1.6498
C 3.6820 2.0454 -2.6880
H -2.8087 -1.9887 0.0034
H -3.5010 -1.5683 4.3948
H 0.2565 0.2761 -2.5311
C 0.5828 0.1226 0.3595
C 3.2010 1.3757 -3.8057
H -1.5117 0.2218 0.2863

Rotational constants (GHz): 1.718, 0.211, 0.201

**CC(=O)[C@H]1C[C@@H]1/C=C\Cc1ccccc1, C14H16O**

31
C14H16O
H -1.3847 2.5417 -3.1052
H -0.9424 -3.5951 2.0739
H 3.2970 -2.4899 0.3864
C -2.6881 0.8586 0.1094
O 0.9132 -3.3954 0.3733
H 0.8081 1.9310 -2.5961
H 1.5528 -0.8222 2.3144
C -0.3578 -2.7017 2.2676
H 1.6538 2.6950 -0.4225
C 0.7691 -2.5957 1.2756
C -3.1012 2.1374 -1.8821
H -3.0491 0.3875 1.0134
C 3.0586 -1.5372 0.8341
C 1.6826 -1.4353 1.4340
H 0.8074 0.2580 -2.0839
C -0.8535 1.3923 -1.3767
C 2.0447 -0.6949 0.1410
C 1.5229 1.6362 -0.6117
H -0.6491 0.2803 0.4451
H 1.5946 -1.1387 -0.7353
H -4.6254 1.5817 -0.4756
H 3.8571 -1.0315 1.3562
H 0.0372 -2.7229 3.2835
H -3.7816 2.6667 -2.5346
C -1.7486 2.0676 -2.2027
C -1.3388 0.7936 -0.2127
H -0.9927 -1.8177 2.1870
C -3.5755 1.5303 -0.7262
H 2.7434 1.1706 1.0121
C 2.1361 0.7733 0.2051
C 0.6098 1.2764 -1.7468

Rotational constants (GHz): 0.942, 0.356, 0.284

**CC(=O)[C@H]1C[C@H]1/C=C/O, C7H10O2**

19
C7H10O2
H 3.1777 1.1278 -0.9394
H 0.0764 -0.5190 2.2380
O -3.1409 1.9663 -0.6823
C 0.7131 -1.0066 0.2010
O 1.4433 1.1372 0.8854
C -0.0696 -1.2570 1.4625
H -0.1742 -2.2804 1.7874
C 2.6172 0.1988 -0.9620
C 1.5780 0.1969 0.1270
H 3.2922 -0.6475 -0.8314
C -1.4149 0.5323 0.1734
C -0.8114 -0.8098 0.2500
H -1.3536 -1.5775 -0.2859
H 2.1310 0.0781 -1.9308
H -3.0003 0.0002 -1.1337
H -2.6627 2.6231 -0.1697
H 1.0482 -1.8626 -0.3669
C -2.5043 0.7686 -0.5575
H -0.9452 1.3312 0.7349

Rotational constants (GHz): 2.622, 0.930, 0.806

**CC(=O)[C@H]1C[C@H]1/C=C\O, C7H10O2**

19
C7H10O2
H 0.9256 -1.7761 -0.6345
C 0.8260 1.1030 -0.2034
C -2.4518 -0.3402 1.0742
H 0.5992 1.3312 -2.3454
H -2.8664 0.5107 0.5328
H -2.5329 -0.1166 2.1382
C -1.0074 -0.5169 0.7018
H 1.9157 1.0098 1.7130
C -0.1219 0.6385 0.9306
C 0.8433 0.5929 -1.5934
H -3.0100 -1.2404 0.8395
O 1.5328 -1.7189 -1.3933
C 1.2101 -0.6007 -2.0808
H 1.2871 -0.7315 -3.1526
O -0.6069 -1.5674 0.2269
H 0.9363 2.1786 -0.1740
C 1.3680 0.4152 0.9985
H 1.6977 -0.6060 0.8967
H -0.5446 1.4348 1.5252

Rotational constants (GHz): 2.461, 1.327, 1.092

**CC(=O)/C=C\[C@H]1C[C@H]1B(O)O, C7H11BO3**

22
C7H11BO3
O 2.5951 1.7296 0.1448
H 2.2669 -2.2774 0.2053
H -3.9843 0.7551 -1.1421
C -1.2541 0.2620 -1.1061
H -4.4734 -0.9420 -0.9053
H -0.0822 -1.5635 0.5872
H 1.5964 -0.9030 2.1496
H -1.5058 1.0335 -1.8231
H 1.9012 1.3183 3.2011
C 2.0287 -1.2406 0.0256
C -3.7086 -0.2867 -1.3086
H -3.6265 -0.4290 -2.3867
C -2.3826 -0.5810 -0.6516
O 2.2278 1.8080 2.4472
H 2.8658 2.6323 0.3265
O -2.2799 -1.4564 0.1890
H 2.5842 -0.7652 -0.7698
C 0.6009 -0.8249 0.2050
C 1.6849 -0.3750 1.2077
C 0.0308 0.1533 -0.7240
B 2.1766 1.0971 1.2792
H 0.7382 0.8555 -1.1507

Rotational constants (GHz): 2.161, 0.503, 0.484